**Bond lengths and angles (calculated, gas phase, atoms numbered as in the SMILES, hydrogens last)**

**C#C[C@H](CC=O)Cc1ccc(F)cc1**

| bond | length (Å) |
| --- | --- |
| C1#C2 | 1.206 |
| C2-C3 | 1.465 |
| C3-C4 | 1.529 |
| C4-C5 | 1.501 |
| C5=O6 | 1.208 |
| C3-C7 | 1.548 |
| C7-C8 | 1.504 |
| C8:C9 | 1.395 |
| C9:C10 | 1.391 |
| C10:C11 | 1.382 |
| C11-F12 | 1.344 |
| C11:C13 | 1.383 |
| C13:C14 | 1.390 |
| C14:C8 | 1.396 |
| C1-H15 | 1.062 |
| C3-H16 | 1.092 |
| C4-H17 | 1.094 |
| C4-H18 | 1.093 |
| C5-H19 | 1.105 |
| C7-H20 | 1.090 |
| C7-H21 | 1.088 |
| C9-H22 | 1.083 |
| C10-H23 | 1.080 |
| C13-H24 | 1.080 |
| C14-H25 | 1.081 |

| angle | value (degrees) |
| --- | --- |
| C1-C2-C3 | 179.2 |
| C2-C3-C4 | 109.3 |
| C2-C3-C7 | 111.5 |
| C4-C3-C7 | 113.1 |
| C3-C4-C5 | 114.4 |
| C4-C5-O6 | 124.7 |
| C3-C7-C8 | 114.0 |
| C7-C8-C9 | 120.2 |
| C7-C8-C14 | 121.3 |
| C9-C8-C14 | 118.4 |
| C8-C9-C10 | 121.4 |
| C9-C10-C11 | 118.3 |
| C10-C11-F12 | 118.9 |
| C10-C11-C13 | 122.2 |

**NC(=O)N1CCC(Br)CC1**

| bond | length (Å) |
| --- | --- |
| N1-C2 | 1.388 |
| C2=O3 | 1.219 |
| C2-N4 | 1.376 |
| N4-C5 | 1.459 |
| C5-C6 | 1.523 |
| C6-C7 | 1.520 |
| C7-Br8 | 1.971 |
| C7-C9 | 1.521 |
| C9-C10 | 1.525 |
| C10-N4 | 1.458 |
| N1-H11 | 1.005 |
| N1-H12 | 1.006 |
| C5-H13 | 1.084 |
| C5-H14 | 1.090 |
| C6-H15 | 1.089 |
| C6-H16 | 1.094 |
| C7-H17 | 1.085 |
| C9-H18 | 1.090 |
| C9-H19 | 1.094 |
| C10-H20 | 1.091 |
| C10-H21 | 1.085 |

| angle | value (degrees) |
| --- | --- |
| N1-C2-O3 | 121.3 |
| N1-C2-N4 | 115.7 |
| O3-C2-N4 | 123.0 |
| C2-N4-C5 | 115.9 |
| C2-N4-C10 | 121.8 |
| C5-N4-C10 | 112.5 |
| N4-C5-C6 | 110.5 |
| C5-C6-C7 | 111.7 |
| C6-C7-Br8 | 109.7 |
| C6-C7-C9 | 112.1 |
| Br8-C7-C9 | 109.4 |
| C7-C9-C10 | 111.5 |
| C9-C10-N4 | 110.6 |

**C[C@H](CCC(=O)O)C(C)(C)C**

| bond | length (Å) |
| --- | --- |
| C1-C2 | 1.529 |
| C2-C3 | 1.535 |
| C3-C4 | 1.521 |
| C4-C5 | 1.504 |
| C5=O6 | 1.203 |
| C5-O7 | 1.351 |
| C2-C8 | 1.550 |
| C8-C9 | 1.530 |
| C8-C10 | 1.529 |
| C8-C11 | 1.530 |
| C1-H12 | 1.088 |
| C1-H13 | 1.091 |
| C1-H14 | 1.090 |
| C2-H15 | 1.096 |
| C3-H16 | 1.088 |
| C3-H17 | 1.092 |
| C4-H18 | 1.090 |
| C4-H19 | 1.092 |
| O7-H20 | 0.965 |
| C9-H21 | 1.092 |
| C9-H22 | 1.089 |
| C9-H23 | 1.091 |
| C10-H24 | 1.090 |
| C10-H25 | 1.091 |
| C10-H26 | 1.090 |
| C11-H27 | 1.091 |
| C11-H28 | 1.088 |
| C11-H29 | 1.091 |

| angle | value (degrees) |
| --- | --- |
| C1-C2-C3 | 109.4 |
| C1-C2-C8 | 113.3 |
| C3-C2-C8 | 112.8 |
| C2-C3-C4 | 113.0 |
| C3-C4-C5 | 112.4 |
| C4-C5-O6 | 126.1 |
| C4-C5-O7 | 111.7 |
| O6-C5-O7 | 122.3 |
| C2-C8-C9 | 110.0 |
| C2-C8-C10 | 111.7 |
| C2-C8-C11 | 109.5 |
| C9-C8-C10 | 108.8 |
| C9-C8-C11 | 107.6 |
| C10-C8-C11 | 109.1 |